Conformers (computed, isolated molecules, atoms numbered as in the SMILES, hydrogens last, from a machine-learned potential, ±0.4 kJ/mol)

**OC[C@@H](O)CF**

conformer: shape, energy above the lowest (kJ/mol)
- 1: H7-O1-C2-C3 55°; O1-C2-C3-O4 -60°; C2-C3-O4-H11 170°; C2-C3-C5-F6 -175°, 0.0
- 2: H7-O1-C2-C3 -51°; O1-C2-C3-O4 59°; C2-C3-O4-H11 -180°; C2-C3-C5-F6 -178°, 2.8
- 3: H7-O1-C2-C3 174°; O1-C2-C3-O4 -55°; C2-C3-O4-H11 41°; C2-C3-C5-F6 63°; hydrogen bond O4-H···O1 2.18 Å, 5.1
- 4: H7-O1-C2-C3 -174°; O1-C2-C3-O4 58°; C2-C3-O4-H11 -45°; C2-C3-C5-F6 64°; hydrogen bond O4-H···O1 2.23 Å, 6.7
- 5: H7-O1-C2-C3 -76°; O1-C2-C3-O4 175°; C2-C3-O4-H11 172°; C2-C3-C5-F6 -180°, 8.8

**OC[C@@H](O)Cc1ccccc1**

- 1: H12-O1-C2-C3 -50°; O1-C2-C3-O4 60°; C2-C3-O4-H16 -177°; C2-C3-C5-C6 -178°; C3-C5-C6-C7 95°, 0.0
- 2: H12-O1-C2-C3 -173°; O1-C2-C3-O4 57°; C2-C3-O4-H16 -46°; C2-C3-C5-C6 63°; C3-C5-C6-C7 71°; hydrogen bond O4-H···O1 2.22 Å, 4.9
- 3: H12-O1-C2-C3 -163°; O1-C2-C3-O4 59°; C2-C3-O4-H16 -46°; C2-C3-C5-C6 -51°; C3-C5-C6-C7 108°; hydrogen bond O4-H···O1 2.23 Å, 6.2
- 4: H12-O1-C2-C3 -85°; O1-C2-C3-O4 -58°; C2-C3-O4-H16 45°; C2-C3-C5-C6 59°; C3-C5-C6-C7 69°, 7.3

**OCC(O)O**

- 1: H6-O1-C2-C3 63°; O1-C2-C3-O4 56°; C2-C3-O4-H10 -40°; C2-C3-O5-H11 168°; hydrogen bond O4-H···O1 2.26 Å, 0.0
- 2: H6-O1-C2-C3 -52°; O1-C2-C3-O4 59°; C2-C3-O4-H10 -172°; C2-C3-O5-H11 -58°, 6.9
- 3: H6-O1-C2-C3 -168°; O1-C2-C3-O4 -74°; C2-C3-O4-H10 170°; C2-C3-O5-H11 -44°; hydrogen bond O5-H···O1 2.13 Å, 13.0
- 4: H6-O1-C2-C3 -172°; O1-C2-C3-O4 58°; C2-C3-O4-H10 -48°; C2-C3-O5-H11 -177°; hydrogen bond O4-H···O1 2.24 Å, 17.3

**OC[C@@H](O)S**

- 1: H6-O1-C2-C3 57°; O1-C2-C3-O4 -61°; C2-C3-O4-H10 160°; C2-C3-S5-H11 -44°, 0.0
- 2: H6-O1-C2-C3 -54°; O1-C2-C3-O4 58°; C2-C3-O4-H10 177°; C2-C3-S5-H11 -56°, 1.0
- 3: H6-O1-C2-C3 -48°; O1-C2-C3-O4 55°; C2-C3-O4-H10 82°; C2-C3-S5-H11 170°; hydrogen bond O1-H···O4 2.29 Å, 5.0
- 4: H6-O1-C2-C3 -62°; O1-C2-C3-O4 -54°; C2-C3-O4-H10 38°; C2-C3-S5-H11 60°; hydrogen bond O4-H···O1 2.23 Å, 5.2
- 5: H6-O1-C2-C3 55°; O1-C2-C3-O4 -64°; C2-C3-O4-H10 153°; C2-C3-S5-H11 150°, 8.8